## Computed effects of one substituent (gas phase, 298.15 K, ±2 kJ/mol)

### Bond dissociation enthalpy

| substituent | molecule | product | bond dissociation enthalpy (kJ/mol) |
| --- | --- | --- | --- |
| methyl | COCc1ccc(C)cc1 | COCc1c[c]c(C)cc1 + [H] | 470 |
| H | methoxymethylbenzene, COCc1ccccc1 | COCc1c[c]ccc1 + [H] | 471 |
| methoxy | COCc1ccc(OC)cc1 | COCc1c[c]c(OC)cc1 + [H] | 471 |
| amino | COCc1ccc(N)cc1 | COCc1c[c]c(N)cc1 + [H] | 473 |
| formyl | COCc1ccc(C=O)cc1 | COCc1c[c]c(C=O)cc1 + [H] | 473 |
| trifluoromethoxy | COCc1ccc(OC(F)(F)F)cc1 | COCc1c[c]c(OC(F)(F)F)cc1 + [H] | 476 |
| cyano | COCc1ccc(C#N)cc1 | COCc1c[c]c(C#N)cc1 + [H] | 478 |

### Deprotonation enthalpy

| substituent | molecule | product | deprotonation enthalpy (kJ/mol) |
| --- | --- | --- | --- |
| nitro | CS(=O)(=O)CC(O)C[N+](=O)[O-] | CS(=O)(=O)CC([O-])C[N+](=O)[O-] | 1435 |
| carbamoyl | CS(=O)(=O)CC(O)CC(N)=O | CS(=O)(=O)CC([O-])CC(N)=O | 1446 |
| nitrooxy | CS(=O)(=O)CC(O)CO[N+](=O)[O-] | CS(=O)(=O)CC([O-])CO[N+](=O)[O-] | 1447 |
| bromo | CS(=O)(=O)CC(O)CBr | CS(=O)(=O)CC([O-])CBr | 1448 |
| trifluoromethyl | CS(=O)(=O)CC(O)CC(F)(F)F | CS(=O)(=O)CC([O-])CC(F)(F)F | 1458 |
| acetyl | CC(=O)CC(O)CS(C)(=O)=O | CC(=O)CC([O-])CS(C)(=O)=O | 1460 |
| fluoro | CS(=O)(=O)CC(O)CF | CS(=O)(=O)CC([O-])CF | 1464 |
| chloro | CS(=O)(=O)CC(O)CCl | CS(=O)(=O)CC([O-])CCl | 1468 |
| mercapto | CS(=O)(=O)CC(O)CS | CS(=O)(=O)CC([O-])CS | 1469 |
| acetoxy | CC(=O)OCC(O)CS(C)(=O)=O | CC(=O)OCC([O-])CS(C)(=O)=O | 1469 |
| hydroperoxy | CS(=O)(=O)CC(O)COO | CS(=O)(=O)CC([O-])COO | 1470 |
| ethynyl | C#CCC(O)CS(C)(=O)=O | C#CCC([O-])CS(C)(=O)=O | 1472 |
| hydroxymethyl | CS(=O)(=O)CC(O)CCO | CS(=O)(=O)CC([O-])CCO | 1472 |
| acetamido | CC(=O)NCC(O)CS(C)(=O)=O | CC(=O)NCC([O-])CS(C)(=O)=O | 1473 |
| tert-butyl | CC(C)(C)CC(O)CS(C)(=O)=O | CC(C)(C)CC([O-])CS(C)(=O)=O | 1476 |
| benzyl | CS(=O)(=O)CC(O)CCc1ccccc1 | CS(=O)(=O)CC([O-])CCc1ccccc1 | 1481 |
| isopropyl | CC(C)CC(O)CS(C)(=O)=O | CC(C)CC([O-])CS(C)(=O)=O | 1483 |
| aminomethyl | CS(=O)(=O)CC(O)CCN | CS(=O)(=O)CC([O-])CCN | 1484 |
| methoxy | COCC(O)CS(C)(=O)=O | COCC([O-])CS(C)(=O)=O | 1489 |
| dimethylamino | CN(C)CC(O)CS(C)(=O)=O | CN(C)CC([O-])CS(C)(=O)=O | 1499 |